Distorted molecules, calculated positions (pm) and forces (nN, ±0.014). Atoms in the order of the SMILES, hydrogens last

**N#C[C@@H](C=O)/C=C/Oc1ccccc1**

Energy above the relaxed shape: 736 zJ

atom,x (pm),y (pm),z (pm),Fx (nN),Fy (nN),Fz (nN)
N1,-283.5,253.4,-119.3,1.244,0.182,1.337
C2,-208.4,271.8,-32.0,-0.498,0.148,-0.013
C3,-117.9,297.5,83.9,3.172,6.314,-4.313
C4,-187.3,290.7,209.2,0.068,10.344,9.536
O5,-180.5,385.7,305.9,-0.317,-8.533,-8.408
C6,1.1,211.7,86.7,-3.841,-5.311,-6.810
C7,13.6,101.6,8.2,-1.725,1.994,1.548
O8,116.2,16.8,25.2,2.450,3.934,1.695
C9,117.5,-103.5,-25.1,-0.964,-7.012,-5.970
C10,-9.3,-171.7,-40.2,0.794,-0.480,1.612
C11,-7.7,-300.7,-92.5,-3.151,-1.371,0.651
C12,118.1,-361.1,-129.1,-20.389,-3.129,1.706
C13,219.5,-296.4,-126.5,20.636,9.076,0.193
C14,239.2,-167.6,-87.2,-14.161,2.710,5.206
H15,-72.9,408.0,74.5,-2.131,-3.182,0.015
H16,-249.6,208.9,214.2,-2.568,-3.049,1.657
H17,64.5,222.0,159.8,5.489,1.561,6.224
H18,-64.2,78.7,-63.6,0.529,-0.481,-0.509
H19,-102.6,-132.7,9.0,1.759,-0.407,-1.260
H20,-114.2,-361.3,-95.8,4.932,2.382,-0.108
H21,103.8,-450.3,-166.3,0.186,-7.522,-2.633
H22,318.0,-334.0,-144.1,0.479,-1.920,-1.371
H23,309.7,-102.1,-73.1,8.008,3.754,0.017

**C=C[C@@H](O/C=C\[SiH3])P(C)C**

Energy above the relaxed shape: 687 zJ

atom,x (pm),y (pm),z (pm),Fx (nN),Fy (nN),Fz (nN)
C1,-209.4,138.5,115.2,-18.660,10.596,-8.602
C2,-113.5,104.4,175.8,17.229,-7.618,14.078
C3,-8.2,-0.5,129.2,3.912,7.195,6.459
O4,-13.7,-50.7,7.6,1.600,2.163,-4.620
C5,-106.5,-136.8,-9.1,-5.729,-6.379,7.740
C6,-152.1,-191.0,-118.0,-2.043,-3.081,-3.697
Si7,-99.8,-135.2,-285.2,6.013,5.015,4.286
P8,172.8,98.4,147.7,-3.075,-2.107,-2.935
C9,269.4,-41.7,69.7,0.088,5.105,-7.550
C10,144.9,206.6,-6.1,-5.422,-1.778,2.062
H11,-220.7,124.5,10.6,-0.398,-1.180,-1.314
H12,-292.7,216.1,154.0,3.344,-3.015,-0.978
H13,-93.2,134.6,290.5,-0.784,-1.195,-4.281
H14,2.4,-77.8,202.8,-0.382,-0.814,0.960
H15,-156.4,-185.2,101.9,2.633,2.454,-4.875
H16,-215.8,-281.4,-104.8,0.544,1.686,-0.043
H17,72.8,-133.6,-269.7,-3.915,-0.103,-0.862
H18,-131.0,19.6,-288.0,0.095,-2.408,-0.734
H19,-132.8,-213.9,-392.8,-1.335,-1.814,-2.761
H20,276.1,-112.6,138.8,1.095,-4.959,4.546
H21,229.5,-89.8,-30.9,0.709,2.000,3.293
H22,370.2,3.6,44.1,-1.483,-1.259,0.706
H23,236.3,253.9,-18.6,2.475,1.753,-1.180
H24,111.7,140.2,-94.7,0.815,2.206,2.238
H25,62.6,284.2,30.5,2.674,-2.467,-1.934

**C=C(/C=C/C(=O)OC)CN**

Energy above the relaxed shape: 264 zJ

atom,x (pm),y (pm),z (pm),Fx (nN),Fy (nN),Fz (nN)
C1,258.5,-134.8,39.9,4.715,0.518,-0.985
C2,129.1,-121.8,26.9,-2.496,4.254,0.216
C3,75.4,19.3,-0.6,7.645,-2.712,-0.611
C4,-48.7,51.9,-15.0,-6.431,2.110,0.111
C5,-87.1,194.8,-49.1,5.262,-0.399,0.003
O6,-0.6,280.8,-68.5,-2.936,-1.358,0.253
O7,-216.7,211.9,-57.3,-0.269,-2.761,-0.127
C8,-258.5,336.6,-99.2,-3.112,2.852,8.115
C9,30.5,-229.0,53.0,-2.189,3.418,0.610
N10,71.8,-352.1,100.4,0.739,-7.261,-12.108
H11,303.7,-230.6,61.7,-0.046,-0.105,0.164
H12,332.7,-53.6,14.8,-1.811,-1.311,0.773
H13,161.6,92.0,-20.6,-2.682,-1.238,0.568
H14,-135.2,-15.5,3.8,1.461,0.664,-0.409
H15,-368.8,333.7,-92.3,1.013,0.115,-0.874
H16,-219.9,364.8,-187.9,1.792,1.333,-4.692
H17,-225.2,408.9,-15.5,-0.718,-0.998,-2.568
H18,-30.9,-234.6,-37.4,-0.131,-0.806,0.261
H19,-35.6,-191.4,131.7,-0.441,0.545,-0.306
H20,141.1,-399.8,16.5,-4.064,2.302,4.716
H21,128.8,-355.5,172.9,4.700,0.837,6.895

**OCCB(O)O**

Energy above the relaxed shape: 101 zJ

atom,x (pm),y (pm),z (pm),Fx (nN),Fy (nN),Fz (nN)
O1,156.7,-84.5,-27.4,0.152,-1.737,-4.085
C2,101.1,-15.0,74.7,6.064,3.240,6.150
C3,5.2,82.1,31.2,-3.895,4.862,-2.916
B4,-117.5,20.9,-50.5,1.833,-2.438,-2.063
O5,-98.7,-92.8,-130.9,1.168,0.482,1.596
O6,-239.4,76.3,-53.1,1.108,2.552,2.420
H7,222.7,-147.3,-1.3,0.399,-0.263,0.772
H8,188.8,43.1,132.1,-2.472,-1.654,-1.520
H9,59.0,-74.0,151.7,-0.895,-1.892,1.082
H10,51.1,164.4,-32.9,-0.530,-1.823,0.738
H11,-37.6,142.4,113.1,0.540,-0.859,0.102
H12,-8.5,-131.3,-117.8,-1.680,1.141,-0.366
H13,-300.5,35.0,-109.0,-1.789,-1.611,-1.908